## Bonds broken and formed, computed (isolated molecules, 298.15 K, bond dissociation enthalpies in kJ/mol, ±2 kJ/mol)

O=C(O)CC(O)Cl + hydrogen bromide, Br -> O=C(O)C(Br)C(O)Cl + hydrogen, [H][H]; broken C-H in O=C(O)CC(O)Cl 401.1, Br-H in hydrogen bromide, Br 364.7; formed C-Br in O=C(O)C(Br)C(O)Cl 256.8, H-H in hydrogen, [H][H] 435.4; ΔH 765.8 - 692.2 = 73.6 kJ/mol

O=C(CC(F)(F)F)c1cccc(Br)c1 + bromine, BrBr -> O=C(Br)CC(F)(F)F + Brc1cccc(Br)c1; broken C-C in O=C(CC(F)(F)F)c1cccc(Br)c1 407.9, Br-Br in bromine, BrBr 192.5; formed C-Br in O=C(Br)CC(F)(F)F 283.8, C-Br in Brc1cccc(Br)c1 341.1; ΔH 600.4 - 624.9 = -24.5 kJ/mol